## Bond dissociation enthalpies (calculated, gas phase, 298.15 K, some bonds left out, machine-learned potential, ±0.4 kcal/mol)

### CSC(C)CC#N

bond: radicals formed | bond dissociation enthalpy (kcal/mol)
C-S: C[S] + C[CH]CC#N | 72.6
C-S: methyl radical, [CH3] + CC([S])CC#N | 74.6
C-C: C[CH]SC + [CH2]C#N | 75.9
C-C: CS[CH]CC#N + methyl radical, [CH3] | 84.1
C-H: CSC(C)[CH]C#N + hydrogen atom, [H] | 91.6
C-H: CS[C](C)CC#N + hydrogen atom, [H] | 93.3
C-H: [CH2]SC(C)CC#N + hydrogen atom, [H] | 94.4
C-H: [CH2]C(CC#N)SC + hydrogen atom, [H] | 101.8
C-C: [CH2]C(C)SC + [C]#N | 119.9

### (2-furyl)benzene, c1ccc(-c2ccco2)cc1

C-H: [c]1cccc(-c2ccco2)c1 + hydrogen atom, [H] | 112.7
C-H: [c]1ccccc1-c1ccco1 + hydrogen atom, [H] | 112.7
C-H: [c]1ccc(-c2ccco2)cc1 + hydrogen atom, [H] | 113.1
C-H: [c]1ccoc1-c1ccccc1 + hydrogen atom, [H] | 119.6
C-H: [c]1ccc(-c2ccccc2)o1 + hydrogen atom, [H] | 119.9
C-H: [c]1coc(-c2ccccc2)c1 + hydrogen atom, [H] | 119.9
C-C: phenyl radical, [c]1ccccc1 + [c]1ccco1 | 127.5

### O=C(O)c1ccc(Cl)cc1

C-Cl: O=C(O)c1cc[c]cc1 + chlorine atom, [Cl] | 96.9
C-C: O=[C]O + Clc1cc[c]cc1 | 107.3
C-O: O=[C]c1ccc(Cl)cc1 + hydroxyl radical, [OH] | 109.8
O-H: [O]C(=O)c1ccc(Cl)cc1 + hydrogen atom, [H] | 109.9
C-H: O=C(O)c1[c]cc(Cl)cc1 + hydrogen atom, [H] | 114.1
C-H: O=C(O)c1c[c]c(Cl)cc1 + hydrogen atom, [H] | 114.8

### CC(=O)CC(C)N=O

C-N: C[CH]CC(C)=O + [N]=O | 40.2
C-C: [CH2]C(C)=O + C[CH]N=O | 53.7
C-C: CC(=O)C[CH]N=O + methyl radical, [CH3] | 60.4
C-H: C[C](CC(C)=O)N=O + hydrogen atom, [H] | 68.6
C-C: methyl radical, [CH3] + CC(C[C]=O)N=O | 85.5
C-H: CC(=O)[CH]C(C)N=O + hydrogen atom, [H] | 93.5
C-H: [CH2]C(=O)CC(C)N=O + hydrogen atom, [H] | 96.4
C-H: [CH2]C(CC(C)=O)N=O + hydrogen atom, [H] | 101.6

### COC=CCC#N

C-O: methyl radical, [CH3] + N#CCC=C[O] | 62.4
C-H: COC=C[CH]C#N + hydrogen atom, [H] | 79.6
C-C: [CH]=COC + [CH2]C#N | 94.3
C-H: [CH2]OC=CCC#N + hydrogen atom, [H] | 98.3
C-O: methoxy radical, C[O] + [CH]=CCC#N | 101.3
C-C: [CH2]C=COC + [C]#N | 105.0
C-H: CO[C]=CCC#N + hydrogen atom, [H] | 109.8
C-H: COC=[C]CC#N + hydrogen atom, [H] | 112.0

### Oc1ccoc1Cl

O-H: [O]c1ccoc1Cl + hydrogen atom, [H] | 80.3
C-Cl: Oc1[c]occ1 + chlorine atom, [Cl] | 103.1
C-O: hydroxyl radical, [OH] + Clc1[c]cco1 | 115.3
C-H: Oc1c[c]oc1Cl + hydrogen atom, [H] | 120.3
C-H: Oc1[c]coc1Cl + hydrogen atom, [H] | 121.1

### CC(C)CC(C)F

C-C: methyl radical, [CH3] + C[CH]CC(C)F | 88.2
C-C: isopropyl radical, C[CH]C + [CH2]C(C)F | 88.8
C-C: [CH2]C(C)C + C[CH]F | 91.0
C-C: CC(C)C[CH]F + methyl radical, [CH3] | 91.9
C-H: C[C](C)CC(C)F + hydrogen atom, [H] | 96.7
C-H: C[C](F)CC(C)C + hydrogen atom, [H] | 97.7
C-H: CC(C)[CH]C(C)F + hydrogen atom, [H] | 100.2
C-H: [CH2]C(C)CC(C)F + hydrogen atom, [H] | 101.7
C-H: [CH2]C(F)CC(C)C + hydrogen atom, [H] | 103.1
C-F: C[CH]CC(C)C + fluorine atom, [F] | 114.9

### CN(C=CC1CC1)CCN

C-N: methyl radical, [CH3] + NCC[N]C=CC1CC1 | 65.5
C-N: C[N]C=CC1CC1 + [CH2]CN | 66.9
C-C: [CH2]N(C)C=CC1CC1 + [CH2]N | 73.3
C-N: [CH2]CN(C)C=CC1CC1 + amino radical, [NH2] | 86.3
C-H: [CH2]N(C=CC1CC1)CCN + hydrogen atom, [H] | 90.5
C-H: CN(C=CC1CC1)C[CH]N + hydrogen atom, [H] | 90.8
C-H: CN([CH]CN)C=CC1CC1 + hydrogen atom, [H] | 91.9
C-N: C[N]CCN + [CH]=CC1CC1 | 93.4
C-H: CN(C=C[C]1CC1)CCN + hydrogen atom, [H] | 93.4
N-H: CN(C=CC1CC1)CC[NH] + hydrogen atom, [H] | 100.1
C-H: CN([C]=CC1CC1)CCN + hydrogen atom, [H] | 105.6
C-H: CN(C=[C]C1CC1)CCN + hydrogen atom, [H] | 108.2
C-H: CN(C=CC1[CH]C1)CCN + hydrogen atom, [H] | 108.5
C-C: [CH]=CN(C)CCN + [CH]1CC1 | 110.6